Tautomers (calculated, isolated molecules, 298.15 K, from a machine-learned potential, ±2 kJ/mol)

tautomer A: tautomer B, ΔH (A to B) (kJ/mol), ΔG (A to B) (kJ/mol)
CN(C)C1=CC=CCC1=S: CN(C)c1ccccc1S, -110, -108
COC(=O)c1ccccc1C(=N)O: COC(=O)c1ccccc1C(N)=O, -50, -52
COC(=O)C1C=CC=CC1=N: COC(=O)c1ccccc1N, -146, -144
COC(=O)C1=CC=CCC1=N: COC(=O)c1ccccc1N, -135, -133
C=C(O)Oc1ccccc1C(=O)OC: COC(=O)c1ccccc1OC(C)=O, -100, -103
COC(=O)C1=CC=CCC1=S: COC(=O)c1ccccc1S, -123, -119
COC(=O)C1C=CC=CC1=S: COC(=O)c1ccccc1S, -124, -121
COc1ccccc1C(=N)O: COc1ccccc1C(N)=O, -53, -55
COc1ccccc1N=C(C)O: COc1ccccc1NC(C)=O, -50, -53
C=C(O)Nc1ccccc1OC: COc1ccccc1NC(C)=O, -105, -107
C=C(O)Oc1ccccc1OC: COc1ccccc1OC(C)=O, -105, -107